Calculated conformers (gas phase, atoms numbered as in the SMILES, hydrogens last, ±0.4 kJ/mol):

**OB(O)c1ccc(-c2ccco2)cc1**

conformer: shape | energy above the lowest (kJ/mol)
1: H15-O1-B2-O3 -180°; O1-B2-O3-H16 0°; O1-B2-C4-C5 1°; C6-C7-C8-C9 -178° | 0.0
2: H15-O1-B2-O3 0°; O1-B2-O3-H16 179°; O1-B2-C4-C5 -1°; C6-C7-C8-C9 179° | 0.5
3: H15-O1-B2-O3 0°; O1-B2-O3-H16 0°; O1-B2-C4-C5 0°; C6-C7-C8-C9 177° | 8.6

**NCN[C@@]1(S)[C@@H](C(F)F)NC[C@@H](O)O[C@@H]1S(N)(=O)=O**

1: H20-N1-C2-N3 146°; N1-C2-N3-C4 -76°; C2-N3-C4-S5 76°; N3-C4-S5-H25 -34°; C4-C6-C7-F8 92° | 0.0
2: H20-N1-C2-N3 -67°; N1-C2-N3-C4 175°; C2-N3-C4-S5 173°; N3-C4-S5-H25 -159°; C4-C6-C7-F8 87° | 6.4
3: H20-N1-C2-N3 151°; N1-C2-N3-C4 68°; C2-N3-C4-S5 -179°; N3-C4-S5-H25 -77°; C4-C6-C7-F8 -60°; hydrogen bond O13-H···O18 2.23 Å | 10.4
4: H20-N1-C2-N3 175°; N1-C2-N3-C4 -109°; C2-N3-C4-S5 -60°; N3-C4-S5-H25 166°; C4-C6-C7-F8 172°; hydrogen bond N3-H···O18 2.08 Å | 11.5
5: H20-N1-C2-N3 50°; N1-C2-N3-C4 177°; C2-N3-C4-S5 155°; N3-C4-S5-H25 -11°; C4-C6-C7-F8 64° | 32.1

**NCN[C@@]1(S)[C@@H](C(F)F)NC[C@H](O)O[C@H]1S(N)(=O)=O**

1: H20-N1-C2-N3 179°; N1-C2-N3-C4 65°; C2-N3-C4-S5 13°; N3-C4-S5-H25 -51°; C4-C6-C7-F8 -72°; hydrogen bond N1-H···O19 2.07 Å | 0.0
2: H20-N1-C2-N3 178°; N1-C2-N3-C4 -105°; C2-N3-C4-S5 -58°; N3-C4-S5-H25 158°; C4-C6-C7-F8 -164°; hydrogen bond N3-H···O19 2.09 Å | 14.4
3: H20-N1-C2-N3 -172°; N1-C2-N3-C4 -176°; C2-N3-C4-S5 68°; N3-C4-S5-H25 40°; C4-C6-C7-F8 -45°; hydrogen bond O13-H···O18 2.21 Å | 17.1
4: H20-N1-C2-N3 -160°; N1-C2-N3-C4 -94°; C2-N3-C4-S5 30°; N3-C4-S5-H25 75°; C4-C6-C7-F8 -48°; hydrogen bond N10-H···O18 2.06 Å | 21.0
5: H20-N1-C2-N3 -54°; N1-C2-N3-C4 -161°; C2-N3-C4-S5 -56°; N3-C4-S5-H25 -45°; C4-C6-C7-F8 -64°; hydrogen bond N3-H···O18 2.11 Å | 34.6